## Isomers, computed (gas phase, 298.15 K)

### C11H14O (±0.9 kJ/mol)

isomer: relative enthalpy (kJ/mol)
- C/C=C/OCc1ccc(C)cc1: 0.0
- C/C=C\OCc1ccc(C)cc1: 1.4

### C9H13NS (±0.9 kJ/mol)

- CC(C)[C@H]1N[C@@H]1c1cccs1: 0.0
- CC(C)[C@H]1N[C@H]1c1cccs1: 4.2

### C8H7N5O3S2 (±1.2 kJ/mol)

- O=S(=O)(N/C(=N\O)c1ccsn1)c1ccncn1: 0.0
- O=S(=O)(N/C(=N/O)c1ccsn1)c1ccncn1: 11.1

### C8H10FNS (±0.9 kJ/mol)

- C=C[C@H](CF)S/C=C\CC#N: 0.0
- C=C[C@H](CF)S/C=C/CC#N: 0.1

### C9H14N2OS (±2 kJ/mol)

- CSCc1ccc(OCN)cc1N: 0.0
- CS[C@H]1CCC[C@@H]1Oc1c[nH]cn1: 30.3
- c1cc(COC2CCNCC2)sn1: 72.1
- C[C@H]1CC[C@@H](COc2cn[nH]c2)S1: 87.4
- C#CN1CC[C@H]2O[C@@H](CN)SC[C@H]21: 238.2

### C10H16F2O (±1 kJ/mol)

- CC(C)(C)[C@H]1CC[C@H](C(F)F)C1=O: 0.0
- CC(C)(C)[C@H]1CC[C@@H](C(F)F)C1=O: 1.7

### C7H10OSi (±0.8 kJ/mol)

- C=C/C=C(\[SiH3])C(=O)C=C: 0.0
- C=C/C=C(/[SiH3])C(=O)C=C: 7.3

### C16H20N2O3S (±1.3 kJ/mol)

- CC(=O)Nc1cccc(S[C@H]2C[C@H]3CC[C@H]3[C@](C)(C=O)O2)n1: 0.0
- CC(=O)Nc1cccc(S[C@H]2C[C@H]3CC[C@H]3[C@@](C)(C=O)O2)n1: 5.0
- CC(=O)Nc1cccc(S[C@H]2C[C@H]3CC[C@@H]3[C@](C)(C=O)O2)n1: 23.5
- CC(=O)Nc1cccc(S[C@H]2C[C@@H]3CC[C@H]3[C@@](C)(C=O)O2)n1: 27.7